## Computed conformers (gas phase, atoms numbered as in the SMILES, hydrogens last, ±0.004 eV)

### C[C@@H]1CC[C@@H]2[C@H](CCN[C@H]3OCC[C@](C)(F)C[C@]23C#N)C1

conformer	shape	relative energy (eV)
1	C1 on C2 equatorial; C18 on C5 equatorial; C7 on C6 equatorial	0.000
2	differs in other angles	0.020
3	differs in other angles	0.051
4	differs in other angles	0.149

### CC(C)c1ccnc(C#N)c1

conformer	shape	relative energy (eV)
1	C1-C2-C4-C5 -118°	0.000
2	C1-C2-C4-C5 63°	0.003

### O=Cc1c[nH]nc1CN(/C=C/c1csnn1)c1ccccc1

conformer	shape	relative energy (eV)
1	O1-C2-C3-C4 179°; N6-C7-C8-N9 20°; C7-C8-N9-C10 76°; C8-N9-C10-C11 5°; C10-C11-C12-C13 -179°	0.000
2	O1-C2-C3-C4 -4°; N6-C7-C8-N9 -148°; C7-C8-N9-C10 71°; C8-N9-C10-C11 0°; C10-C11-C12-C13 177°	0.009
3	O1-C2-C3-C4 0°; N6-C7-C8-N9 -131°; C7-C8-N9-C10 -126°; C8-N9-C10-C11 12°; C10-C11-C12-C13 178°	0.045
4	O1-C2-C3-C4 -167°; N6-C7-C8-N9 -118°; C7-C8-N9-C10 63°; C8-N9-C10-C11 3°; C10-C11-C12-C13 -179°	0.046
5	O1-C2-C3-C4 173°; N6-C7-C8-N9 116°; C7-C8-N9-C10 140°; C8-N9-C10-C11 159°; C10-C11-C12-C13 179°	0.087

### C=CN(C[C@@H]1CCC[C@@H](C#N)[C@@H]1OCC)[C@@H](O)[C@H]1SCC[C@@H]1C=O

conformer	shape	relative energy (eV)
1	C1-C2-N3-C4 2°; C2-N3-C4-C5 -78°; N3-C4-C5-C6 -87°; C9-C12-O13-C14 88°; C12-O13-C14-C15 84°; C4 on C5 equatorial; C10 on C9 axial; O13 on C12 axial	0.000
2	C1-C2-N3-C4 0°; C2-N3-C4-C5 -79°; N3-C4-C5-C6 -71°; C9-C12-O13-C14 146°; C12-O13-C14-C15 176°; C4 on C5 axial; C10 on C9 equatorial; O13 on C12 equatorial	0.044
3	C1-C2-N3-C4 -178°; C2-N3-C4-C5 -60°; N3-C4-C5-C6 -54°; C9-C12-O13-C14 82°; C12-O13-C14-C15 175°; C4 on C5 equatorial; C10 on C9 axial; O13 on C12 axial	0.067
4	C1-C2-N3-C4 0°; C2-N3-C4-C5 80°; N3-C4-C5-C6 -177°; C9-C12-O13-C14 81°; C12-O13-C14-C15 175°	0.158
5	C1-C2-N3-C4 7°; C2-N3-C4-C5 -81°; N3-C4-C5-C6 -57°; C9-C12-O13-C14 83°; C12-O13-C14-C15 180°	0.161

### C=CN(C[C@@H]1CCC[C@@H](C#N)[C@@H]1OCC)[C@@H](O)[C@H]1SCC[C@H]1C=O

conformer	shape	relative energy (eV)
1	C1-C2-N3-C4 -7°; C2-N3-C4-C5 81°; N3-C4-C5-C6 -165°; C9-C12-O13-C14 68°; C12-O13-C14-C15 164°; C4 on C5 equatorial; C10 on C9 axial; O13 on C12 axial	0.000
2	C1-C2-N3-C4 -8°; C2-N3-C4-C5 107°; N3-C4-C5-C6 -65°; C9-C12-O13-C14 84°; C12-O13-C14-C15 179°; C4 on C5 equatorial; C10 on C9 axial; O13 on C12 axial	0.162
3	C1-C2-N3-C4 -1°; C2-N3-C4-C5 -79°; N3-C4-C5-C6 -88°; C9-C12-O13-C14 140°; C12-O13-C14-C15 -81°; C4 on C5 axial; C10 on C9 equatorial; O13 on C12 equatorial	0.236
4	C1-C2-N3-C4 158°; C2-N3-C4-C5 -74°; N3-C4-C5-C6 -92°; C9-C12-O13-C14 156°; C12-O13-C14-C15 -176°; C4 on C5 axial; C10 on C9 equatorial; O13 on C12 equatorial	0.277
5	C1-C2-N3-C4 162°; C2-N3-C4-C5 -64°; N3-C4-C5-C6 -75°; C9-C12-O13-C14 109°; C12-O13-C14-C15 77°; C4 on C5 axial; C10 on C9 equatorial; O13 on C12 equatorial	0.289